Computed deprotonation enthalpies (isolated molecules, 298.15 K, ±1.7 kJ/mol)

NC(O)CCCl:

| ion formed | atom | deprotonation enthalpy (kJ/mol) |
| --- | --- | --- |
| NC([O-])CCCl | O | 1516 |
| [NH-]C(O)CCCl | N | 1575 |

NC(O)CF:

| ion formed | atom | deprotonation enthalpy (kJ/mol) |
| --- | --- | --- |
| NC([O-])CF | O | 1533 |
| [NH-]C(O)CF | N | 1584 |